## Proton affinities, calculated (isolated molecules, 298.15 K, machine-learned potential, ±0.02 eV)

### CS(=O)(=O)COC(=O)CC(F)(F)F

ion formed: atom, proton affinity (eV)
- CS(=O)(=[OH+])COC(=O)CC(F)(F)F: O, 8.328
- CS(=O)(=O)COC(=[OH+])CC(F)(F)F: O, 8.246

### CCc1cc(C(C)C)cc(N(C)C)c1

- CCc1cc(C(C)C)cc([NH+](C)C)c1: N, 9.952

### N#Cc1ccccc1COc1ncccn1

- N#Cc1ccccc1COc1nccc[nH+]1: N, 9.739
- [NH+]#Cc1ccccc1COc1ncccn1: N, 8.606
- N#Cc1ccccc1C[OH+]c1ncccn1: O, 8.410

### C=CCCP(C)(C)=O

- C=CCCP(C)(C)=[OH+]: O, 9.804